A relaxed molecule: calculated positions (Å); atoms in the order of the SMILES, hydrogens last

atom	x (Å)	y (Å)	z (Å)
O1	2.186	-1.880	2.381
O2	1.969	-0.492	2.003
C3	2.245	-0.427	0.604
C4	2.014	0.988	0.185
C5	0.862	1.475	-0.299
C6	-0.408	0.758	-0.479
C7	-0.854	-0.228	0.409
C8	-2.062	-0.880	0.197
C9	-2.836	-0.541	-0.904
Cl10	-4.343	-1.350	-1.168
C11	-2.428	0.449	-1.790
C12	-1.222	1.095	-1.565
H13	2.922	-1.774	2.993
H14	1.585	-1.116	0.074
H15	3.281	-0.720	0.431
H16	2.856	1.662	0.268
H17	0.857	2.509	-0.626
H18	-0.268	-0.465	1.285
H19	-2.408	-1.635	0.886
H20	-3.049	0.703	-2.635
H21	-0.900	1.869	-2.250

Bonds of each atom but hydrogen, with their lengths:
O1: O2 1.455, H13 0.963
O2: O1 1.455, C3 1.427
C3: O2 1.427, C4 1.494, H14 1.091, H15 1.090
C4: C3 1.494, C5 1.341, H16 1.082
C5: C4 1.341, C6 1.469, H17 1.084
C6: C5 1.469, C7 1.400, C12 1.398
C7: C6 1.400, C8 1.389, H18 1.080
C8: C7 1.389, C9 1.388, H19 1.079
C9: C8 1.388, Cl10 1.731, C11 1.390
Cl10: C9 1.731
C11: C9 1.390, C12 1.386, H20 1.079
C12: C6 1.398, C11 1.386, H21 1.083

Double bond: C4=C5
Aromatic bonds: C6:C7, C6:C12, C7:C8, C8:C9, C9:C11, C11:C12

SMILES: OOC/C=C\c1ccc(Cl)cc1